Reaction energies (computed, gas phase, 298.15 K, ±3 kJ/mol)

| reaction | ΔH (kJ/mol) | ΔG (kJ/mol) | log10 K |
| --- | --- | --- | --- |
| CC(Cl)c1cccc(NCC#N)c1 + Cl -> CCc1cccc(NCC#N)c1 + ClCl | 127.9 | 123.9 | -21.7 |
| CCCOC(=O)C(O)C1CC=CCC1 -> C=CC(O)C(=O)OCCC + C=CC=C | 174.1 | 110.9 | -19.4 |
| C=CCC(N)CCN -> C#CCC(N)CCN + [H][H] | 164.9 | 126.8 | -22.2 |
| C#CC1CC(C)CCC1SC + O=CO -> C#CC1CC(C(=O)O)CCC1SC + C | -35.9 | -27.8 | 4.9 |
| NC(=O)C1CC(=O)NC1Cl + Cl -> NC(=O)C1CNC(=O)C1 + ClCl | 133.4 | 131.1 | -23.0 |
| NC1(Cl)COC(S)C1 + Cl -> NC1COC(S)C1 + ClCl | 142.9 | 139.5 | -24.4 |
| C=Cc1ccc(C)cn1 + O=CO -> C=Cc1ccc(C(=O)O)cn1 + C | -39.5 | -28.3 | 5.0 |
| FC(F)(F)OC(Cl)PC(F)(F)F + Cl -> FC(F)(F)OCPC(F)(F)F + ClCl | 110.9 | 107.8 | -18.9 |